Calculated isomers (gas phase, 298.15 K)

**C13H11Br (±3 kJ/mol)**

isomer: ΔH relative to the lowest isomer listed (kJ/mol)
Cc1cc(Br)cc(-c2ccccc2)c1: 0
Cc1ccc(-c2ccc(Br)cc2)cc1: 1
Brc1cccc(Cc2ccccc2)c1: 19
Brc1ccc(Cc2ccccc2)cc1: 20
Brc1cccc2ccc(C3CC3)cc12: 75
Brc1ccc2cccc(C3CC3)c2c1: 77

**C20H28O3 (±1.4 kJ/mol)**

COC(=O)[C@@H]1C[C@@H](CCCc2ccccc2CCO)[C@@H]2CC[C@@H]21: 0
COC(=O)[C@@H]1C[C@@H](CCCc2ccccc2CCO)[C@H]2CC[C@H]21: 1
COC(=O)[C@@H]1C[C@@H](CCCc2ccccc2CCO)[C@H]2CC[C@@H]21: 87

**C8H15ClSSi (±0.9 kJ/mol)**

C=C[C@@H](Cl)S/C=C/[Si](C)(C)C: 0
C=C[C@@H](Cl)S/C=C\[Si](C)(C)C: 6